# Molecules in contact, computed (isolated molecules, best geometry found, against the relaxed molecules far apart, machine-learned potential, ±0.4 kJ/mol)

{"pair": "CBC(C)C with chloroform, ClC(Cl)Cl", "energy_gained_on_contact_kj_per_mol": 15, "closest_contact": "H···H 2.38 Å"}
{"pair": "2-hydroxypyridine, Oc1ccccn1 with 2-hydroxypyridine, Oc1ccccn1", "energy_gained_on_contact_kj_per_mol": 72, "closest_contact": "H···N 1.73 Å"}

21
CBC(C)C and ClC(Cl)Cl, energy gained on contact 15 kJ/mol
C 0.29 0.21 1.61
B -0.84 -0.22 0.62
C -0.57 -1.08 -0.66
C 0.85 -1.02 -1.22
C -0.93 -2.53 -0.27
H 0.51 -0.68 2.22
H -0.00 0.99 2.32
H 1.23 0.48 1.13
H -1.98 -0.05 0.93
H -1.27 -0.78 -1.45
H 1.58 -1.35 -0.47
H 1.13 -0.01 -1.52
H 0.96 -1.68 -2.09
H -0.80 -3.19 -1.12
H -0.28 -2.89 0.53
H -1.96 -2.61 0.07
Cl 1.98 2.88 -0.75
C 0.42 3.26 -0.02
Cl -0.88 2.39 -0.84
Cl 0.12 4.99 -0.04
H 0.44 2.92 1.00

24
Oc1ccccn1 and Oc1ccccn1, energy gained on contact 72 kJ/mol
O -0.65 -1.51 -0.90
C -0.08 -2.02 0.18
C -0.07 -3.42 0.33
C 0.53 -3.95 1.45
C 1.10 -3.10 2.40
C 1.05 -1.75 2.17
N 0.47 -1.20 1.08
H -0.57 -0.51 -0.89
H -0.53 -4.03 -0.43
H 0.55 -5.02 1.59
H 1.58 -3.48 3.29
H 1.47 -1.04 2.87
O 0.60 1.53 0.93
C 0.05 2.03 -0.16
C 0.09 3.42 -0.35
C -0.49 3.95 -1.49
C -1.08 3.09 -2.42
C -1.07 1.74 -2.15
N -0.51 1.21 -1.04
H 0.52 0.53 0.93
H 0.56 4.04 0.40
H -0.47 5.01 -1.66
H -1.54 3.46 -3.32
H -1.51 1.03 -2.83